Calculated conformers (isolated molecules, atoms numbered as in the SMILES, hydrogens last, machine-learned potential, ±0.1 kcal/mol)

COC(=O)N(CF)[C@@]1(NC(C)=O)C[C@@H]1CS(C)(=O)=O:

conformer	shape	energy above the lowest (kcal/mol)
1	C1-O2-C3-O4 1°; O2-C3-N5-C6 3°; C3-N5-C6-F7 85°; C3-N5-C8-N9 79°; N5-C8-N9-C10 72°; hydrogen bond N9-H···O18 1.93 Å	0.00
2	C1-O2-C3-O4 -3°; O2-C3-N5-C6 178°; C3-N5-C6-F7 93°; C3-N5-C8-N9 74°; N5-C8-N9-C10 72°; hydrogen bond N9-H···O19 2.07 Å	1.28
3	C1-O2-C3-O4 0°; O2-C3-N5-C6 4°; C3-N5-C6-F7 -92°; C3-N5-C8-N9 -72°; N5-C8-N9-C10 -68°	3.73
4	C1-O2-C3-O4 0°; O2-C3-N5-C6 -3°; C3-N5-C6-F7 90°; C3-N5-C8-N9 72°; N5-C8-N9-C10 69°; hydrogen bond N9-H···O19 2.05 Å	3.89

COC(=O)N(CF)[C@@]1(NC(C)=O)C[C@H]1CS(C)(=O)=O:

conformer	shape	energy above the lowest (kcal/mol)
1	C1-O2-C3-O4 0°; O2-C3-N5-C6 -2°; C3-N5-C6-F7 91°; C3-N5-C8-N9 70°; N5-C8-N9-C10 69°	0.00
2	C1-O2-C3-O4 0°; O2-C3-N5-C6 -1°; C3-N5-C6-F7 91°; C3-N5-C8-N9 70°; N5-C8-N9-C10 68°	0.01
3	C1-O2-C3-O4 -1°; O2-C3-N5-C6 -1°; C3-N5-C6-F7 89°; C3-N5-C8-N9 69°; N5-C8-N9-C10 67°	0.71
4	C1-O2-C3-O4 -1°; O2-C3-N5-C6 -4°; C3-N5-C6-F7 93°; C3-N5-C8-N9 67°; N5-C8-N9-C10 69°	1.71
5	C1-O2-C3-O4 0°; O2-C3-N5-C6 176°; C3-N5-C6-F7 96°; C3-N5-C8-N9 65°; N5-C8-N9-C10 70°	3.46

COC(=O)N(Cc1nnns1)[C@@H]1CCCN1:

conformer	shape	energy above the lowest (kcal/mol)
1	C1-O2-C3-O4 -2°; O2-C3-N5-C6 173°; C3-N5-C6-C7 80°; N5-C6-C7-N8 113°; C3-N5-C12-C13 -135°	0.00
2	C1-O2-C3-O4 0°; O2-C3-N5-C6 -176°; C3-N5-C6-C7 75°; N5-C6-C7-N8 109°; C3-N5-C12-C13 -79°	0.31
3	C1-O2-C3-O4 2°; O2-C3-N5-C6 -12°; C3-N5-C6-C7 -77°; N5-C6-C7-N8 -122°; C3-N5-C12-C13 -154°	0.67
4	C1-O2-C3-O4 -4°; O2-C3-N5-C6 -175°; C3-N5-C6-C7 75°; N5-C6-C7-N8 98°; C3-N5-C12-C13 64°	1.73
5	C1-O2-C3-O4 -1°; O2-C3-N5-C6 10°; C3-N5-C6-C7 77°; N5-C6-C7-N8 101°; C3-N5-C12-C13 55°	2.79

COC(=O)N(Cc1nsc(Br)c1C)C(=O)c1ncccn1:

conformer	shape	energy above the lowest (kcal/mol)
1	C1-O2-C3-O4 -3°; O2-C3-N5-C6 -17°; C3-N5-C6-C7 -59°; N5-C6-C7-N8 132°; C3-N5-C14-O15 169°	0.00
2	C1-O2-C3-O4 -5°; O2-C3-N5-C6 -22°; C3-N5-C6-C7 -86°; N5-C6-C7-N8 55°; C3-N5-C14-O15 162°	0.59
3	C1-O2-C3-O4 5°; O2-C3-N5-C6 17°; C3-N5-C6-C7 73°; N5-C6-C7-N8 -10°; C3-N5-C14-O15 -161°	0.83
4	C1-O2-C3-O4 -6°; O2-C3-N5-C6 155°; C3-N5-C6-C7 -95°; N5-C6-C7-N8 55°; C3-N5-C14-O15 165°	1.33
5	C1-O2-C3-O4 4°; O2-C3-N5-C6 -159°; C3-N5-C6-C7 81°; N5-C6-C7-N8 -14°; C3-N5-C14-O15 -160°	1.39